Calculated bond dissociation enthalpies of COC(=O)c1cccc(CC[N+](=O)[O-])c1 (gas phase, 298.15 K, from a machine-learned potential, ±3 kJ/mol)

| bond | radicals formed | bond dissociation enthalpy (kJ/mol) |
| --- | --- | --- |
| C-N | [CH2]Cc1cccc(C(=O)OC)c1 + O=[N+][O-] | 261 |
| C-C | [CH2]c1cccc(C(=O)OC)c1 + [CH2][N+](=O)[O-] | 331 |
| C-O | [CH3] + [O]C(=O)c1cccc(CC[N+](=O)[O-])c1 | 368 |
| C-H | COC(=O)c1cccc([CH]C[N+](=O)[O-])c1 + [H] | 376 |
| C-H | COC(=O)c1cccc(C[CH][N+](=O)[O-])c1 + [H] | 407 |
| C-H | [CH2]OC(=O)c1cccc(CC[N+](=O)[O-])c1 + [H] | 415 |
| C-O | C[O] + O=[C]c1cccc(CC[N+](=O)[O-])c1 | 422 |
| C-C | COC(=O)c1c[c]ccc1 + [CH2]C[N+](=O)[O-] | 438 |
| C-C | CO[C]=O + O=[N+]([O-])CCc1c[c]ccc1 | 452 |
| C-H | COC(=O)c1cc[c]c(CC[N+](=O)[O-])c1 + [H] | 473 |
| C-H | COC(=O)c1c[c]cc(CC[N+](=O)[O-])c1 + [H] | 474 |
| C-H | COC(=O)c1[c]c(CC[N+](=O)[O-])ccc1 + [H] | 476 |
| C-H | COC(=O)c1[c]ccc(CC[N+](=O)[O-])c1 + [H] | 477 |